One bond to hydrogen stretched or pressed, calculated positions (Å) and forces (eV/Å, ±0.009). Atoms in the order of the SMILES, hydrogens last

molecule,bond,relaxed length (Å),length (Å),"force on H, away from its neighbour (eV/Å)",energy above the relaxed shape (eV)
CC(=O)OCCc1ccc(N)cc1,C5–H17,1.08,0.96,6.45,0.37
C=C(C)CC(=O)/C=C/N(C)C,C4–H17,1.10,0.96,6.30,0.36
CP(C)C[C@H](F)Cc1ccccc1,C7–H23,1.09,1.41,-4.42,0.98
C#CCOCOCc1ccc(C(F)(F)F)cc1,C17–H28,1.08,0.99,3.90,0.15
C=C(/C=C/CF)c1ccc(C)cc1,C5–H18,1.09,1.20,-2.59,0.16
CC(C)(C)[C@H]1C[C@H]1/C=C/CCl,C3–H16,1.09,1.20,-2.64,0.16

CC(=O)OCCc1ccc(N)cc1:

atom,x (Å),y (Å),z (Å),Fx (eV/Å),Fy (eV/Å),Fz (eV/Å)
C1,4.99,0.01,0.42,-0.02,-0.02,0.01
C2,3.59,0.32,0.00,-0.02,0.00,0.01
O3,3.16,1.41,-0.27,0.02,-0.02,0.01
O4,2.85,-0.80,-0.05,0.07,0.07,0.02
C5,1.47,-0.62,-0.42,1.81,5.55,2.02
C6,0.63,-0.19,0.77,0.06,0.13,0.04
C7,-0.81,-0.05,0.38,0.00,-0.03,0.00
C8,-1.71,-1.11,0.54,0.02,0.01,-0.01
C9,-3.03,-1.00,0.14,-0.03,-0.02,0.01
C10,-3.50,0.17,-0.45,-0.02,0.02,-0.01
N11,-4.81,0.27,-0.92,0.00,0.00,0.01
C12,-2.60,1.23,-0.63,0.02,0.01,0.00
C13,-1.28,1.12,-0.22,-0.02,0.00,0.00
H14,5.43,-0.72,-0.26,0.00,0.00,0.00
H15,4.98,-0.43,1.41,0.01,0.01,-0.01
H16,5.58,0.92,0.42,0.02,0.02,0.00
H17,1.18,-1.48,-0.74,-1.90,-5.78,-2.13
H18,1.40,0.11,-1.22,0.02,0.09,0.04
H19,1.02,0.77,1.14,-0.03,-0.03,0.01
H20,0.74,-0.92,1.57,0.00,-0.01,0.00
H21,-1.37,-2.03,1.01,0.00,-0.01,0.01
H22,-3.71,-1.83,0.28,0.00,0.00,0.00
H23,-5.16,1.21,-0.97,0.00,-0.01,0.00
H24,-5.46,-0.33,-0.44,0.01,0.01,-0.01
H25,-2.95,2.15,-1.09,0.00,0.00,0.00
H26,-0.61,1.95,-0.36,0.01,0.01,0.00

C=C(C)CC(=O)/C=C/N(C)C:

atom,x (Å),y (Å),z (Å),Fx (eV/Å),Fy (eV/Å),Fz (eV/Å)
C1,2.21,-0.98,2.27,-0.03,-0.02,0.04
C2,2.11,0.20,1.66,0.09,0.10,-0.13
C3,3.07,0.64,0.59,0.01,-0.02,0.03
C4,1.02,1.18,2.00,3.38,2.23,-4.40
C5,0.13,1.47,0.80,0.08,0.08,-0.09
O6,0.07,2.60,0.33,-0.03,-0.03,-0.01
C7,-0.59,0.33,0.25,0.01,0.00,0.05
C8,-1.35,0.51,-0.86,-0.02,0.01,-0.01
N9,-2.13,-0.40,-1.47,-0.01,-0.02,-0.03
C10,-2.10,-1.77,-1.02,0.00,0.01,0.02
C11,-2.55,-0.18,-2.84,0.02,0.00,-0.01
H12,1.51,-1.27,3.04,0.01,0.00,-0.01
H13,3.00,-1.68,2.02,0.00,0.01,0.01
H14,2.54,0.84,-0.34,0.00,0.00,-0.01
H15,3.83,-0.12,0.40,0.01,0.00,0.00
H16,3.57,1.57,0.88,-0.01,-0.01,0.00
H17,0.48,0.83,2.71,-3.55,-2.33,4.65
H18,1.45,2.13,2.32,0.05,0.00,-0.09
H19,-0.48,-0.63,0.73,0.00,0.00,0.00
H20,-1.37,1.50,-1.30,0.00,0.00,0.00
H21,-2.27,-1.81,0.06,0.00,0.00,0.00
H22,-2.90,-2.33,-1.51,-0.01,-0.01,-0.01
H23,-1.15,-2.26,-1.24,0.00,0.00,0.00
H24,-3.54,-0.62,-3.00,-0.02,-0.01,0.00
H25,-1.85,-0.62,-3.56,-0.01,0.00,0.01
H26,-2.62,0.89,-3.02,0.00,0.01,0.00

CP(C)C[C@H](F)Cc1ccccc1:

atom,x (Å),y (Å),z (Å),Fx (eV/Å),Fy (eV/Å),Fz (eV/Å)
C1,-3.41,-1.43,1.44,-0.01,-0.04,0.00
P2,-1.64,-1.88,1.28,0.00,0.00,0.01
C3,-1.77,-3.10,-0.08,-0.01,-0.01,0.02
C4,-1.01,-0.46,0.27,0.02,-0.06,0.01
C5,-0.64,0.75,1.09,-0.35,0.14,-0.34
F6,-1.78,1.22,1.74,0.04,-0.03,0.03
C7,-0.08,1.91,0.26,-2.28,0.72,-2.49
C8,1.25,1.57,-0.35,-0.24,0.06,-0.26
C9,2.41,1.59,0.42,-0.06,0.04,0.07
C10,3.64,1.24,-0.12,-0.01,0.00,-0.01
C11,3.72,0.86,-1.46,0.03,-0.01,0.00
C12,2.57,0.83,-2.24,0.00,0.01,0.02
C13,1.35,1.18,-1.69,0.02,-0.04,-0.04
H14,-3.52,-0.59,2.12,0.00,0.02,0.01
H15,-3.95,-2.28,1.85,0.01,0.02,-0.01
H16,-3.84,-1.17,0.47,0.00,0.01,-0.01
H17,-2.32,-2.70,-0.93,0.00,0.00,-0.01
H18,-2.29,-3.99,0.28,0.00,0.01,0.00
H19,-0.78,-3.41,-0.41,0.01,0.00,0.00
H20,-1.73,-0.19,-0.50,0.01,0.03,0.01
H21,-0.10,-0.82,-0.23,-0.01,0.01,0.00
H22,0.07,0.48,1.87,0.07,0.05,-0.01
H23,-1.02,2.23,-0.74,2.92,-1.02,3.16
H24,0.02,2.77,0.92,-0.20,0.10,-0.19
H25,2.35,1.89,1.46,0.01,0.00,-0.01
H26,4.53,1.27,0.49,0.00,0.00,0.00
H27,4.68,0.59,-1.89,0.00,0.00,0.00
H28,2.63,0.54,-3.28,0.00,0.00,-0.01
H29,0.46,1.16,-2.30,0.01,0.03,0.03

C#CCOCOCc1ccc(C(F)(F)F)cc1:

atom,x (Å),y (Å),z (Å),Fx (eV/Å),Fy (eV/Å),Fz (eV/Å)
C1,3.36,4.11,-2.34,0.00,0.09,-0.05
C2,3.32,3.03,-1.80,0.00,-0.08,0.04
C3,3.26,1.72,-1.14,-0.04,0.02,0.02
O4,2.82,0.70,-2.02,0.02,-0.01,-0.01
C5,1.48,0.83,-2.40,-0.02,-0.02,0.01
O6,0.59,0.63,-1.34,0.00,0.02,-0.01
C7,0.63,-0.69,-0.84,-0.03,-0.03,-0.01
C8,-0.47,-0.89,0.16,0.00,-0.09,0.08
C9,-0.39,-1.97,1.05,0.00,0.01,-0.02
C10,-1.41,-2.21,1.96,-0.01,0.01,0.00
C11,-2.52,-1.37,1.99,0.01,-0.01,0.01
C12,-3.60,-1.65,2.98,-0.01,-0.02,0.01
F13,-3.13,-1.71,4.23,0.00,0.00,0.00
F14,-4.19,-2.84,2.74,0.00,0.00,0.00
F15,-4.57,-0.73,2.96,0.00,0.01,0.00
C16,-2.60,-0.29,1.12,-0.03,-0.03,0.04
C17,-1.58,-0.05,0.21,0.25,-2.91,2.32
H18,3.41,5.06,-2.81,0.00,-0.02,0.01
H19,2.60,1.78,-0.27,0.02,-0.01,-0.02
H20,4.25,1.43,-0.81,0.01,0.00,0.00
H21,1.33,0.08,-3.18,0.00,0.01,0.00
H22,1.28,1.83,-2.78,0.00,0.01,-0.01
H23,0.50,-1.39,-1.67,0.00,0.01,0.01
H24,1.60,-0.90,-0.38,0.02,0.00,0.01
H25,0.48,-2.61,1.03,0.01,-0.01,0.00
H26,-1.34,-3.04,2.64,0.00,0.01,0.00
H27,-3.46,0.36,1.16,0.03,-0.01,0.00
H28,-1.63,0.72,-0.41,-0.22,3.04,-2.44

C=C(/C=C/CF)c1ccc(C)cc1:

atom,x (Å),y (Å),z (Å),Fx (eV/Å),Fy (eV/Å),Fz (eV/Å)
C1,0.14,-2.62,-1.49,-0.03,0.00,-0.02
C2,0.29,-1.75,-0.48,0.01,-0.01,0.01
C3,0.96,-2.18,0.75,0.02,-0.01,0.02
C4,1.35,-1.38,1.75,0.08,0.09,0.04
C5,2.09,-1.90,2.94,1.98,1.05,0.31
F6,1.37,-1.62,4.10,0.12,0.00,-0.12
C7,-0.19,-0.35,-0.61,0.01,-0.02,-0.01
C8,-1.03,0.22,0.35,-0.02,0.00,0.03
C9,-1.51,1.51,0.19,0.01,0.01,-0.01
C10,-1.17,2.28,-0.92,0.01,-0.04,0.01
C11,-1.70,3.67,-1.10,-0.01,0.01,0.00
C12,-0.32,1.71,-1.88,-0.02,0.02,0.02
C13,0.15,0.41,-1.73,0.01,0.01,-0.02
H14,0.51,-3.64,-1.40,0.00,0.00,0.00
H15,-0.36,-2.34,-2.41,0.01,-0.01,0.02
H16,1.18,-3.24,0.81,0.00,-0.01,-0.01
H17,1.16,-0.32,1.72,0.00,-0.02,0.00
H18,3.16,-1.37,3.06,-2.30,-1.15,-0.28
H19,2.22,-2.98,2.88,0.09,0.05,0.03
H20,-1.32,-0.36,1.21,0.00,0.01,-0.01
H21,-2.17,1.93,0.94,0.00,0.00,0.00
H22,-2.08,4.07,-0.16,0.00,0.00,0.00
H23,-2.51,3.69,-1.83,0.00,0.00,0.00
H24,-0.92,4.34,-1.46,0.00,0.01,-0.01
H25,-0.03,2.29,-2.74,0.01,0.00,-0.01
H26,0.82,-0.01,-2.47,0.00,0.00,0.01

CC(C)(C)[C@H]1C[C@H]1/C=C/CCl:

atom,x (Å),y (Å),z (Å),Fx (eV/Å),Fy (eV/Å),Fz (eV/Å)
C1,-1.90,0.25,0.52,-0.03,-0.01,0.01
C2,-1.08,-1.03,0.50,0.08,0.10,-0.02
C3,-0.22,-1.11,1.76,1.48,1.81,0.08
C4,-2.06,-2.21,0.48,0.00,0.01,0.04
C5,-0.18,-1.19,-0.72,0.03,0.01,-0.02
C6,-0.36,-0.50,-2.03,-0.01,-0.02,-0.02
C7,0.88,-0.22,-1.21,-0.02,0.00,0.02
C8,1.11,1.13,-0.65,-0.01,0.01,-0.02
C9,2.32,1.60,-0.34,-0.01,-0.01,0.00
C10,2.52,2.96,0.21,-0.01,0.00,-0.02
Cl11,3.49,3.98,-0.92,0.00,0.00,0.00
H12,-2.57,0.23,1.38,0.00,0.00,0.00
H13,-1.28,1.14,0.62,0.01,0.00,0.00
H14,-2.52,0.35,-0.37,0.00,0.00,0.00
H15,0.36,-2.03,1.77,0.07,0.05,0.00
H16,0.55,-0.19,1.80,-1.69,-2.03,-0.08
H17,-0.84,-1.08,2.65,0.06,0.08,0.00
H18,-2.72,-2.17,1.35,0.00,-0.01,-0.01
H19,-2.67,-2.20,-0.42,0.01,0.01,0.01
H20,-1.52,-3.16,0.51,0.00,-0.02,0.00
H21,0.17,-2.21,-0.81,0.00,0.00,0.00
H22,-1.08,0.31,-2.08,0.00,0.01,0.00
H23,-0.26,-1.06,-2.95,0.00,0.01,0.00
H24,1.79,-0.70,-1.55,0.01,0.00,0.00
H25,0.25,1.77,-0.52,0.01,-0.01,0.00
H26,3.20,0.99,-0.48,0.01,0.00,0.00
H27,3.09,2.95,1.14,0.01,0.01,0.01
H28,1.58,3.48,0.37,0.01,0.00,0.00